Calculated reaction enthalpies from bond strengths (isolated molecules, 298.15 K, bond dissociation enthalpies in kJ/mol, from a machine-learned potential, ±2 kJ/mol):

C[N+](C)([O-])CCC#N + Br → C[N+](C)([O-])CCBr + C#N
Broken: C-C in C[N+](C)([O-])CCC#N 504.7, Br-H in Br 364.7
Formed: C-Br in C[N+](C)([O-])CCBr 292.5, C-H in C#N 528.3
ΔH = 869.4 - 820.8 = 48.6 kJ/mol

OCc1ccc(OO)cc1 + F → OCF + OOc1ccccc1
Broken: C-C in OCc1ccc(OO)cc1 418.7, F-H in F 570.3
Formed: C-F in OCF 487.8, C-H in OOc1ccccc1 475.8
ΔH = 989.0 - 963.6 = 25.4 kJ/mol